Boat cut from silicon carbide, C10H26Si8, heated, 1.5 ps at each temperature, computed:

temperature (K)	bonds left from before heating	pieces	outcome
300	100%	1	holds its shape
700	100%	1	holds its shape
1100	100%	1	holds its shape
1600	100%	1	holds its shape
2200	100%	1	holds its shape

Relaxed (Å):
C (-5.38, -1.00, 1.14); Si (-4.08, -1.87, 2.19); Si (-4.40, 0.03, -0.08); C (-3.32, -3.20, 1.09); C (-3.34, -1.13, -1.11); C (-3.26, 1.05, 1.02); Si (-2.22, -2.23, -0.08); Si (-2.37, -0.24, 2.06); C (-1.10, -1.16, 0.99); Si (-0.01, -2.22, 2.10); Si (0.00, -0.04, -0.02); C (1.14, -3.26, 1.04); C (1.16, -1.07, -1.07); C (1.06, -1.15, 3.20); C (1.04, 1.03, 1.11); Si (2.24, -2.18, -0.01); Si (2.15, -0.01, 2.20); C (3.25, -1.07, 1.11); H (-6.06, -1.71, 0.66); H (-5.99, -0.33, 1.76); H (-4.57, -2.36, 3.49); H (-5.26, 0.87, -0.94); H (-4.09, -3.76, 0.55); H (-2.73, -3.91, 1.67); H (-4.00, -1.77, -1.71); H (-2.74, -0.54, -1.81); H (-3.88, 1.68, 1.67); H (-2.59, 1.69, 0.46); H (-1.42, -3.12, -0.97); H (-1.76, 0.32, 3.29); H (-0.88, -3.08, 2.94); H (-0.83, 0.82, -0.90); H (0.56, -3.93, 0.40); H (1.75, -3.88, 1.70); H (0.58, -1.68, -1.77); H (1.79, -0.41, -1.67); H (0.43, -0.56, 3.88); H (1.67, -1.80, 3.83); H (0.39, 1.65, 1.74); H (1.65, 1.71, 0.51); H (3.13, -3.01, -0.86); H (2.97, 0.85, 3.09); H (3.90, -1.68, 1.75); H (3.90, -0.43, 0.51)

Bridge cut from silicon, H76Si46, heated, 1.5 ps at each temperature:

| temperature (K) | bonds left from before heating | pieces | outcome |
| --- | --- | --- | --- |
| 300 | 100% | 1 | holds its shape |
| 700 | 100% | 1 | holds its shape |
| 1100 | 100% | 1 | holds its shape |
| 1600 | 100% | 1 | bends but holds |
| 2200 | 100% | 1 | bends but holds |

Mushroom cut from silver, Ag34:

Root-mean-square spreads of the atoms along three axes (Å): as cut 3.6 × 2.3 × 2.1, relaxed 2.7 × 2.3 × 1.8

Energy released: 6.7 eV, error not measured

As cut (Å):
Ag -4.05 -4.08 8.11
Ag -4.07 -2.03 10.15
Ag -4.07 -0.01 8.15
Ag -2.07 -4.04 10.17
Ag -2.08 -2.03 0.02
Ag -2.01 -2.01 4.04
Ag -2.03 -2.03 8.10
Ag -2.07 0.01 2.03
Ag -2.01 -0.02 6.10
Ag -2.04 -0.04 10.15
Ag -2.02 1.99 8.13
Ag 0.02 -4.04 8.11
Ag 0.01 -2.02 -1.97
Ag 0.01 -2.00 2.02
Ag 0.00 -2.02 6.08
Ag 0.02 -2.00 10.11
Ag -0.03 -0.02 0.02
Ag 0.04 0.01 4.07
Ag 0.02 -0.01 8.16
Ag -0.03 -0.04 12.16
Ag -0.00 2.07 10.15
Ag -0.04 4.07 8.13
Ag 2.04 -6.06 8.13
Ag 2.05 -4.07 10.16
Ag 2.05 -2.02 -0.01
Ag 2.04 -2.00 4.06
Ag 2.02 -2.05 8.15
Ag 2.03 0.03 2.03
Ag 2.00 0.00 6.11
Ag 2.05 0.01 10.14
Ag 2.05 2.02 8.12
Ag 4.07 -4.04 8.11
Ag 4.07 -2.01 10.14
Ag 4.05 -0.02 8.09

Relaxed (Å):
Ag (-3.62, -3.68, 7.67); Ag (-4.68, -1.37, 8.80); Ag (-4.06, 1.09, 7.54); Ag (-2.44, -2.66, 9.91); Ag (-2.09, -3.33, 2.61); Ag (-2.23, -3.66, 5.33); Ag (-2.62, -1.20, 6.98); Ag (-2.12, -1.07, 4.20); Ag (-2.17, 1.35, 5.55); Ag (-2.42, 0.11, 9.54); Ag (-1.66, 2.47, 8.10); Ag (-0.80, -4.06, 7.75); Ag (0.17, -4.06, 1.29); Ag (0.34, -3.90, 4.06); Ag (-0.17, -1.99, 6.02); Ag (-0.25, -1.58, 8.85); Ag (0.07, -1.56, 2.54); Ag (0.23, 0.47, 4.38); Ag (-0.13, 0.47, 7.17); Ag (-0.51, -1.09, 11.43); Ag (0.07, 1.19, 9.90); Ag (0.51, 2.74, 5.98); Ag (1.84, -3.82, 6.48); Ag (1.62, -3.44, 9.22); Ag (2.45, -2.89, 2.22); Ag (2.19, -1.77, 4.65); Ag (2.14, -1.18, 7.45); Ag (2.41, 0.04, 2.73); Ag (2.74, 0.82, 5.58); Ag (2.13, -0.62, 10.15); Ag (2.13, 1.71, 8.17); Ag (4.38, -2.06, 6.24); Ag (4.13, -2.25, 9.04); Ag (4.42, 0.28, 7.90)

Stick-man cut from magnesium oxide, Mg20O20, heated, 1.5 ps at each temperature:

| temperature (K) | bonds left from before heating | pieces | outcome |
| --- | --- | --- | --- |
| 300 | 100% | 1 | bends but holds |
| 700 | 95% | 1 | bends but holds |
| 1100 | 85% | 1 | bends but holds |
| 1600 | 77% | 1 | rearranges |
| 2200 | 69% | 1 | loses its order and draws into a ball |

Relaxed (Å):
Mg (-3.96, 1.46, -3.15); O (-2.79, 0.65, -1.99); Mg (-2.71, 0.49, -0.14); O (-3.42, 1.49, 1.30); O (-2.92, 1.79, -4.57); Mg (-1.83, 1.68, -6.10); O (-0.40, 0.67, -5.10); Mg (-1.35, 1.05, -3.41); Mg (-3.18, 0.98, 3.08); Mg (-2.50, -1.81, 5.21); O (-1.96, -2.76, 6.65); O (-0.70, 2.65, -7.18); Mg (0.71, 2.11, -6.16); O (-3.10, -0.01, 4.73); Mg (1.21, 0.30, -4.12); O (0.47, 1.19, -2.46); Mg (0.13, 1.43, -0.60); O (-0.95, 0.39, 0.59); Mg (-0.46, -0.08, 2.37); O (-1.23, -1.09, 3.90); Mg (-0.36, -1.98, 7.03); Mg (0.10, 4.41, -1.16); O (-0.55, 3.13, 0.05); Mg (-1.56, 2.33, 1.44); O (-1.33, 1.60, 3.22); Mg (-1.15, 0.76, 4.97); O (-0.45, -0.07, 6.61); O (2.52, -0.89, -3.35); Mg (3.94, 1.67, -4.27); O (3.39, 1.92, -2.45); Mg (2.74, 0.26, -1.78); O (1.32, -0.73, 2.67); Mg (0.94, -1.20, 4.46); O (1.20, -2.49, 5.93); O (2.09, 2.03, -4.84); Mg (1.75, 2.76, -2.99); O (0.66, 0.36, 5.62); Mg (4.05, -1.12, -4.35); O (4.95, 0.29, -5.00); Mg (2.26, -0.47, 1.09)

Stool cut from calcium oxide, Ca20O20:

Root-mean-square spreads of the atoms along three axes (Å): as cut 3.2 × 2.9 × 2.6, relaxed 3.0 × 2.3 × 1.6

Energy released: 35.2 eV, ±2%

Wagon cut from germanium, Ge26H38, heated, 1.5 ps at each temperature:

temperature (K)  bonds left from before heating  pieces  outcome
300              100%                            1       bends but holds
700              100%                            1       bends but holds
1100             100%                            1       bends but holds
1600             100%                            1       bends but holds
2200             96%                             1       bends but holds